Computed interaction energies (gas phase, molecules kept rigid in the shapes that they have in contact, zero with the same shapes far apart, machine-learned potential, ±0.1 kcal/mol)

**Cl[C@@H]1CO1 and F, O···H**

{"distance_angstrom": 1.32, "interaction_energy_kcal_per_mol": 0.0}
{"distance_angstrom": 1.52, "interaction_energy_kcal_per_mol": -6.8}
{"distance_angstrom": 1.72, "interaction_energy_kcal_per_mol": -8.2}
{"distance_angstrom": 1.92, "interaction_energy_kcal_per_mol": -7.6}
{"distance_angstrom": 2.12, "interaction_energy_kcal_per_mol": -6.3}
{"distance_angstrom": 2.42, "interaction_energy_kcal_per_mol": -4.4}
{"distance_angstrom": 2.72, "interaction_energy_kcal_per_mol": -3.0}
{"distance_angstrom": 3.22, "interaction_energy_kcal_per_mol": -1.6}
{"distance_angstrom": 3.72, "interaction_energy_kcal_per_mol": -0.9}
{"distance_angstrom": 4.72, "interaction_energy_kcal_per_mol": -0.3}
{"distance_angstrom": 5.72, "interaction_energy_kcal_per_mol": -0.1}
{"distance_angstrom": 7.72, "interaction_energy_kcal_per_mol": 0.0}

**c1cc[nH]c1 and CCCC, C···C**

{"distance_angstrom": 3.22, "interaction_energy_kcal_per_mol": -1.5}
{"distance_angstrom": 3.42, "interaction_energy_kcal_per_mol": -2.9}
{"distance_angstrom": 3.62, "interaction_energy_kcal_per_mol": -3.3}
{"distance_angstrom": 3.82, "interaction_energy_kcal_per_mol": -3.1}
{"distance_angstrom": 4.02, "interaction_energy_kcal_per_mol": -2.7}
{"distance_angstrom": 4.32, "interaction_energy_kcal_per_mol": -2.1}
{"distance_angstrom": 4.62, "interaction_energy_kcal_per_mol": -1.5}
{"distance_angstrom": 5.12, "interaction_energy_kcal_per_mol": -0.9}
{"distance_angstrom": 5.62, "interaction_energy_kcal_per_mol": -0.5}
{"distance_angstrom": 6.62, "interaction_energy_kcal_per_mol": -0.2}
{"distance_angstrom": 7.62, "interaction_energy_kcal_per_mol": -0.1}
{"distance_angstrom": 9.62, "interaction_energy_kcal_per_mol": 0.0}

**COC=O and FC(F)F, O···C**

{"distance_angstrom": 2.63, "interaction_energy_kcal_per_mol": -0.5}
{"distance_angstrom": 2.83, "interaction_energy_kcal_per_mol": -2.3}
{"distance_angstrom": 3.03, "interaction_energy_kcal_per_mol": -2.6}
{"distance_angstrom": 3.23, "interaction_energy_kcal_per_mol": -2.4}
{"distance_angstrom": 3.43, "interaction_energy_kcal_per_mol": -2.1}
{"distance_angstrom": 3.73, "interaction_energy_kcal_per_mol": -1.5}
{"distance_angstrom": 4.03, "interaction_energy_kcal_per_mol": -1.0}
{"distance_angstrom": 4.53, "interaction_energy_kcal_per_mol": -0.6}
{"distance_angstrom": 5.03, "interaction_energy_kcal_per_mol": -0.3}
{"distance_angstrom": 6.03, "interaction_energy_kcal_per_mol": -0.1}
{"distance_angstrom": 7.03, "interaction_energy_kcal_per_mol": 0.0}
{"distance_angstrom": 9.03, "interaction_energy_kcal_per_mol": 0.0}

**C/C=N/O and Br, N···Br**

{"distance_angstrom": 2.81, "interaction_energy_kcal_per_mol": -2.6}
{"distance_angstrom": 3.01, "interaction_energy_kcal_per_mol": -6.2}
{"distance_angstrom": 3.21, "interaction_energy_kcal_per_mol": -7.0}
{"distance_angstrom": 3.41, "interaction_energy_kcal_per_mol": -6.5}
{"distance_angstrom": 3.61, "interaction_energy_kcal_per_mol": -5.6}
{"distance_angstrom": 3.91, "interaction_energy_kcal_per_mol": -4.1}
{"distance_angstrom": 4.21, "interaction_energy_kcal_per_mol": -2.9}
{"distance_angstrom": 4.71, "interaction_energy_kcal_per_mol": -1.6}
{"distance_angstrom": 5.21, "interaction_energy_kcal_per_mol": -0.9}
{"distance_angstrom": 6.21, "interaction_energy_kcal_per_mol": -0.3}
{"distance_angstrom": 7.21, "interaction_energy_kcal_per_mol": -0.1}
{"distance_angstrom": 9.21, "interaction_energy_kcal_per_mol": 0.0}

**O[C@@H]1CCN=N1 and Br, N···Br**

{"distance_angstrom": 2.86, "interaction_energy_kcal_per_mol": -3.7}
{"distance_angstrom": 3.06, "interaction_energy_kcal_per_mol": -6.9}
{"distance_angstrom": 3.26, "interaction_energy_kcal_per_mol": -7.7}
{"distance_angstrom": 3.46, "interaction_energy_kcal_per_mol": -7.2}
{"distance_angstrom": 3.66, "interaction_energy_kcal_per_mol": -6.3}
{"distance_angstrom": 3.96, "interaction_energy_kcal_per_mol": -4.7}
{"distance_angstrom": 4.26, "interaction_energy_kcal_per_mol": -3.4}
{"distance_angstrom": 4.76, "interaction_energy_kcal_per_mol": -1.9}
{"distance_angstrom": 5.26, "interaction_energy_kcal_per_mol": -1.0}
{"distance_angstrom": 6.26, "interaction_energy_kcal_per_mol": -0.3}
{"distance_angstrom": 7.26, "interaction_energy_kcal_per_mol": -0.1}
{"distance_angstrom": 9.26, "interaction_energy_kcal_per_mol": 0.0}

**C1CCOC1 and CF, O···C**

{"distance_angstrom": 2.85, "interaction_energy_kcal_per_mol": -1.3}
{"distance_angstrom": 3.05, "interaction_energy_kcal_per_mol": -3.3}
{"distance_angstrom": 3.25, "interaction_energy_kcal_per_mol": -3.8}
{"distance_angstrom": 3.45, "interaction_energy_kcal_per_mol": -3.5}
{"distance_angstrom": 3.65, "interaction_energy_kcal_per_mol": -3.1}
{"distance_angstrom": 3.95, "interaction_energy_kcal_per_mol": -2.3}
{"distance_angstrom": 4.25, "interaction_energy_kcal_per_mol": -1.7}
{"distance_angstrom": 4.75, "interaction_energy_kcal_per_mol": -1.1}
{"distance_angstrom": 5.25, "interaction_energy_kcal_per_mol": -0.7}
{"distance_angstrom": 6.25, "interaction_energy_kcal_per_mol": -0.3}
{"distance_angstrom": 7.25, "interaction_energy_kcal_per_mol": -0.2}
{"distance_angstrom": 9.25, "interaction_energy_kcal_per_mol": -0.1}